## Effects of one substituent, computed (isolated molecules, 298.15 K, ±3 kJ/mol)

### Bond dissociation enthalpy

substituent: molecule; product; bond dissociation enthalpy (kJ/mol)
dimethylamino: C=CC(CN(C)C)(OC)OC; C=C[C](CN(C)C)OC + C[O]; 304
acetyl: C=CC(CC(C)=O)(OC)OC; C=C[C](CC(C)=O)OC + C[O]; 310
H: C=CC(C)(OC)OC; C=C[C](C)OC + C[O]; 317
cyclopropyl: C=CC(CC1CC1)(OC)OC; C=C[C](CC1CC1)OC + C[O]; 320
vinyl: C=CCC(C=C)(OC)OC; C=CC[C](C=C)OC + C[O]; 320
ethynyl: C#CCC(C=C)(OC)OC; C#CC[C](C=C)OC + C[O]; 325

### Condensation of the acid with methylamine with CN

substituent: molecule; product; reaction enthalpy (kJ/mol)
acetamido: C=CN(NC(C)=O)C(=O)O; C=CN(NC(C)=O)C(=O)NC + O; -39
chloro: C=CN(Cl)C(=O)O; C=CN(Cl)C(=O)NC + O; -35
amino: C=CN(N)C(=O)O; C=CN(N)C(=O)NC + O; -35
dihydroxyboryl: C=CN(B(O)O)C(=O)O; C=CN(B(O)O)C(=O)NC + O; -31
hydroxy: C=CN(O)C(=O)O; C=CN(O)C(=O)NC + O; -31
carbamoyl: C=CN(C(N)=O)C(=O)O; C=CN(C(N)=O)C(=O)NC + O; -29
H: C=CNC(=O)O; C=CNC(=O)NC + O; -16

### Proton affinity

substituent: molecule; product; proton affinity (kJ/mol)
trifluoromethoxy: COC(O)(C[N+](=O)[O-])OC(F)(F)F; C[OH+]C(O)(C[N+](=O)[O-])OC(F)(F)F; 767
mercapto: COC(O)(S)C[N+](=O)[O-]; C[OH+]C(O)(S)C[N+](=O)[O-]; 795
H: COC(O)C[N+](=O)[O-]; C[OH+]C(O)C[N+](=O)[O-]; 801
chloromethyl: COC(O)(CCl)C[N+](=O)[O-]; C[OH+]C(O)(CCl)C[N+](=O)[O-]; 803
4-(trifluoromethyl)phenyl: COC(O)(C[N+](=O)[O-])c1ccc(C(F)(F)F)cc1; C[OH+]C(O)(C[N+](=O)[O-])c1ccc(C(F)(F)F)cc1; 808
ethynyl: C#CC(O)(C[N+](=O)[O-])OC; C#CC(O)(C[N+](=O)[O-])[OH+]C; 809
4-fluorophenyl: COC(O)(C[N+](=O)[O-])c1ccc(F)cc1; C[OH+]C(O)(C[N+](=O)[O-])c1ccc(F)cc1; 820
ethyl: CCC(O)(C[N+](=O)[O-])OC; CCC(O)(C[N+](=O)[O-])[OH+]C; 824